Relaxed molecules: calculated positions (Å); atoms in no particular order

atom x y z
C1 -1.246 1.045 -0.789
H2 1.765 -1.539 1.832
O3 -0.228 2.042 -2.573
C4 0.726 -1.305 1.601
C5 1.250 -1.164 -0.855
H6 -0.850 1.737 1.247
O7 0.584 2.460 -0.607
N8 -0.219 1.922 -1.356
H9 -2.048 0.917 -1.494
H10 0.192 -2.247 1.466
H11 1.205 -0.549 -1.754
H12 1.175 0.480 0.514
H13 2.294 -1.406 -0.663
H14 0.293 -0.792 2.459
C15 -0.814 -0.121 0.070
H16 -1.438 -0.993 -0.089
C17 -1.485 1.066 0.690
H18 -2.512 0.994 1.014
H19 0.721 -2.097 -1.057
C20 0.633 -0.450 0.343

Bonds of each atom but hydrogen, with their lengths:
C1: N8 1.465, H9 1.075, C15 1.511, C17 1.498
O3: N8 1.223
C4: H2 1.090, H10 1.091, H14 1.089, C20 1.524
C5: H11 1.090, H13 1.089, H19 1.091, C20 1.525
O7: N8 1.223
N8: C1 1.465, O3 1.223, O7 1.223
C15: C1 1.511, H16 1.084, C17 1.498, C20 1.509
C17: C1 1.498, H6 1.079, C15 1.498, H18 1.079
C20: C4 1.524, C5 1.525, H12 1.090, C15 1.509

Double bond: O3=N8

SMILES: CC(C)[C@H]1C[C@H]1[N+](=O)[O-]

Atoms in the order of the SMILES: C5, C20, C4, C15, C17, C1, N8, O3, O7


atom x y z
C1 0.496 0.331 -0.753
C2 1.338 -0.859 -0.379
H3 -4.823 -0.373 -0.166
C4 -1.866 0.460 -1.596
H5 -1.468 0.867 -2.517
C6 -3.757 -0.237 -0.279
H7 3.258 -3.201 1.428
H8 0.856 3.519 1.713
S9 1.966 -1.147 1.202
C10 2.697 -2.617 0.718
H11 2.856 -3.758 -1.108
C12 -1.520 -0.429 0.607
H13 2.387 2.626 1.879
C14 0.955 1.613 -0.068
H15 -3.902 0.566 -2.264
H16 -0.857 -0.712 1.411
H17 1.406 -1.889 -2.267
C18 -2.892 -0.595 0.751
C19 1.698 -1.873 -1.227
H20 0.664 0.491 -1.821
H21 -3.286 -1.007 1.669
H22 0.384 2.464 -0.458
C23 -0.992 0.104 -0.570
C24 -3.240 0.292 -1.455
H25 1.095 2.410 3.082
O26 0.752 1.488 1.319
C27 1.305 2.572 2.029
C28 2.476 -2.884 -0.602
H29 2.018 1.779 -0.279

Bonds of each atom but hydrogen, with their lengths:
C1: C2 1.505, C14 1.524, H20 1.093, C23 1.516
C2: C1 1.505, S9 1.725, C19 1.370
C4: H5 1.083, C23 1.394, C24 1.391
C6: H3 1.081, C18 1.392, C24 1.389
S9: C2 1.725, C10 1.712
C10: H7 1.077, S9 1.712, C28 1.365
C12: H16 1.080, C18 1.389, C23 1.396
C14: C1 1.524, H22 1.097, O26 1.407, H29 1.096
C18: C6 1.392, C12 1.389, H21 1.081
C19: C2 1.370, H17 1.080, C28 1.421
C23: C1 1.516, C4 1.394, C12 1.396
C24: C4 1.391, C6 1.389, H15 1.081
O26: C14 1.407, C27 1.409
C27: H8 1.095, H13 1.094, H25 1.086, O26 1.409
C28: C10 1.365, H11 1.079, C19 1.421

Aromatic bonds: C2:S9, C2:C19, C4:C23, C4:C24, C6:C18, C6:C24, S9:C10, C10:C28, C12:C18, C12:C23, C19:C28

SMILES: COC[C@H](c1ccccc1)c1cccs1

Atoms in the order of the SMILES: C27, O26, C14, C1, C23, C12, C18, C6, C24, C4, C2, C19, C28, C10, S9